Geometry of NCC/C=C\CCN, C6H14N2 (calculated, isolated molecules, Å, at the energy minimum)

22
C6H14N2
H 2.253 0.060 0.758
H 1.552 -2.472 1.451
H -0.661 -2.666 2.452
H 0.557 1.395 -2.163
C 0.472 1.103 0.525
H -0.345 -1.098 2.159
C -0.945 1.280 0.073
H -0.871 0.811 -2.659
H -1.411 0.319 -0.143
H 0.405 -3.319 0.417
N -0.525 -1.990 1.713
H 1.604 -1.653 -0.883
H -2.076 2.387 -1.391
H -0.567 3.147 -0.935
H -1.522 1.738 0.881
C 1.235 0.014 0.382
H 0.928 1.977 0.980
C 0.620 -2.358 0.884
C -1.030 2.185 -1.162
N -0.400 1.658 -2.366
H -0.097 -1.214 -0.773
C 0.825 -1.306 -0.201

Rotational constants (GHz): 3.576, 0.989, 0.940